Enthalpies of isomers (computed, isolated molecules, 298.15 K)

**C12H17NO2Si (±1.1 kJ/mol)**

isomer	enthalpy above the lowest of these (kJ/mol)
C[Si](C)(C)[C@@H]1C(=O)N[C@H]1Oc1ccccc1	2.7
C[Si](C)(C)[C@@H]1C(=O)N[C@@H]1Oc1ccccc1	0.0

**C9H13NO2 (±0.9 kJ/mol)**

isomer	enthalpy above the lowest of these (kJ/mol)
CC#C/C=C\N(C)CCC(=O)O	0.0
CC#C/C=C/N(C)CCC(=O)O	0.6

**C11H17NO (±1 kJ/mol)**

isomer	enthalpy above the lowest of these (kJ/mol)
C#C[C@@H]1CC[C@@H]2NCCC[C@H]2CO1	8.9
C#C[C@@H]1CC[C@H]2NCCC[C@H]2CO1	11.4
C#C[C@@H]1CC[C@H]2NCCC[C@@H]2CO1	0.0
C#C[C@@H]1CC[C@@H]2NCCC[C@@H]2CO1	20.1

**C9H15NSi (±0.9 kJ/mol)**

isomer	enthalpy above the lowest of these (kJ/mol)
C=C[C@@H](CC#N)C[C@H]([SiH3])C=C	0.0
C=C[C@@H](CC#N)C[C@@H]([SiH3])C=C	0.3

**C12H13FO3S (±1.1 kJ/mol)**

isomer	enthalpy above the lowest of these (kJ/mol)
C=C(CO/C=C\c1ccc(F)cc1)S(C)(=O)=O	0.0
C=C(CO/C=C/c1ccc(F)cc1)S(C)(=O)=O	5.8

**C6H7ClN2OS (±0.9 kJ/mol)**

isomer	enthalpy above the lowest of these (kJ/mol)
CO/N=C(\Cl)c1nscc1C	0.0
CO/N=C(/Cl)c1nscc1C	17.5

**C16H23NOS2 (±4 kJ/mol)**

isomer	enthalpy above the lowest of these (kJ/mol)
OCCc1cccc(NC[C@@H]2CC[C@H]3CCS[C@@H]3S2)c1	0.0
CN(C)c1ccccc1SC[C@@H]1CCCS[C@@H](C=O)C1	89.9

**C6H11BrF2N4O (±1 kJ/mol)**

isomer	enthalpy above the lowest of these (kJ/mol)
ON[C@@]12CNN[C@H]1C[C@@H](Br)N2C(F)F	75.0
ON[C@@]12CNN[C@@H]1C[C@@H](Br)N2C(F)F	0.0
ON[C@@]12CNN[C@H]1C[C@H](Br)N2C(F)F	69.9
ON[C@@]12CNN[C@@H]1C[C@H](Br)N2C(F)F	0.0